Conformers of CNCO[C@@H]1C[C@H]2C[C@@]2(C(C)C)O1 (computed, isolated molecules, atoms numbered as in the SMILES, hydrogens last, from a machine-learned potential, ±0.004 eV)

conformer: shape | energy above the lowest (eV)
- 1: C1-N2-C3-O4 64°; N2-C3-O4-C5 172°; C3-O4-C5-C6 -175°; C8-C9-C10-C11 84° | 0.000
- 2: C1-N2-C3-O4 64°; N2-C3-O4-C5 -175°; C3-O4-C5-C6 -178°; C8-C9-C10-C11 -40° | 0.021
- 3: C1-N2-C3-O4 -57°; N2-C3-O4-C5 -75°; C3-O4-C5-C6 -169°; C8-C9-C10-C11 -42° | 0.040
- 4: C1-N2-C3-O4 -61°; N2-C3-O4-C5 175°; C3-O4-C5-C6 -177°; C8-C9-C10-C11 -23° | 0.043